Enthalpies of isomers, calculated (isolated molecules, 298.15 K, ±0.3 kcal/mol)

C17H19ClN4O2:

isomer: ΔH relative to the lowest isomer listed (kcal/mol)
CN(CC[C@H]1CC[C@@]1(Cl)C(=O)Oc1cccnn1)c1ccccn1: 0.0
CN(CC[C@H]1CC[C@]1(Cl)C(=O)Oc1cccnn1)c1ccccn1: 2.4

C16H26F3NO2:

C[C@]12CC[C@H](OC3CCCCC3)C[C@@H]1[C@@H](C(F)(F)F)OCN2: 0.0
C[C@]12CC[C@H](OC3CCCCC3)C[C@H]1[C@H](C(F)(F)F)OCN2: 1.0
C[C@]12CC[C@@H](OC3CCCCC3)C[C@H]1[C@@H](C(F)(F)F)OCN2: 5.8
C[C@]12CC[C@@H](OC3CCCCC3)C[C@H]1[C@H](C(F)(F)F)OCN2: 6.7

C12H23ClN2O4:

CN(C)[C@]12NC[C@H]1[C@@H](CO)[C@](Cl)(OCCO)C[C@@H]2O: 0.0
CN(C)[C@]12NC[C@H]1[C@H](CO)[C@](Cl)(OCCO)C[C@H]2O: 2.4
CN(C)[C@]12NC[C@H]1[C@H](CO)[C@@](Cl)(OCCO)C[C@@H]2O: 3.0
CN(C)[C@]12NC[C@H]1[C@H](CO)[C@](Cl)(OCCO)C[C@@H]2O: 3.4